Computed conformers (gas phase, atoms numbered as in the SMILES, hydrogens last, from a machine-learned potential, ±0.4 kJ/mol):

C#CN1CC[C@H]2CN(C(=O)OC)CS[C@@H]21:

conformer: shape, energy above the lowest (kJ/mol)
1: C7-N8-C9-O10 13°; N8-C9-O11-C12 -179°, 0.0
2: C7-N8-C9-O10 -168°; N8-C9-O11-C12 177°, 2.6

NCc1c(O)ccc2noc(CCO)c12:

1: H16-N1-C2-C3 -174°; N1-C2-C3-C4 45°; C3-C4-O5-H20 -19°; O10-C11-C12-C13 -91°; C11-C12-C13-O14 -68°; hydrogen bond O5-H···N1 1.83 Å, 0.0
2: H16-N1-C2-C3 172°; N1-C2-C3-C4 -38°; C3-C4-O5-H20 15°; O10-C11-C12-C13 -12°; C11-C12-C13-O14 69°; hydrogen bond O5-H···N1 1.82 Å, 3.1
3: H16-N1-C2-C3 69°; N1-C2-C3-C4 39°; C3-C4-O5-H20 -15°; O10-C11-C12-C13 91°; C11-C12-C13-O14 68°; hydrogen bond O5-H···N1 1.80 Å, 3.2
4: H16-N1-C2-C3 -173°; N1-C2-C3-C4 39°; C3-C4-O5-H20 -15°; O10-C11-C12-C13 -95°; C11-C12-C13-O14 -177°; hydrogen bond O5-H···N1 1.82 Å, 5.0

C=C/C=C(/CF)C(=O)C(F)F:

1: C1-C2-C3-C4 179°; C3-C4-C5-F6 123°; C3-C4-C7-O8 -20°; C4-C7-C9-F10 -176°, 0.0
2: C1-C2-C3-C4 -179°; C3-C4-C5-F6 -2°; C3-C4-C7-O8 -24°; C4-C7-C9-F10 -56°, 0.1
3: C1-C2-C3-C4 -179°; C3-C4-C5-F6 -3°; C3-C4-C7-O8 -174°; C4-C7-C9-F10 -68°, 1.8
4: C1-C2-C3-C4 38°; C3-C4-C5-F6 -2°; C3-C4-C7-O8 -136°; C4-C7-C9-F10 -150°, 16.2

C=C/C=C(\CF)C(=O)C(F)F:

1: C1-C2-C3-C4 -178°; C3-C4-C5-F6 -68°; C3-C4-C7-O8 -179°; C4-C7-C9-F10 -61°, 0.0
2: C1-C2-C3-C4 180°; C3-C4-C5-F6 -1°; C3-C4-C7-O8 180°; C4-C7-C9-F10 -60°, 2.3
3: C1-C2-C3-C4 -178°; C3-C4-C5-F6 -127°; C3-C4-C7-O8 11°; C4-C7-C9-F10 172°, 8.8
4: C1-C2-C3-C4 37°; C3-C4-C5-F6 -88°; C3-C4-C7-O8 -176°; C4-C7-C9-F10 57°, 9.7
5: C1-C2-C3-C4 180°; C3-C4-C5-F6 14°; C3-C4-C7-O8 175°; C4-C7-C9-F10 179°, 10.5

N=CS:

1: N1-C2-S3-H6 0°, 0.0
2: N1-C2-S3-H6 -179°, 1.8
3: N1-C2-S3-H6 0°, 2.1
4: N1-C2-S3-H6 -180°, 4.5

C1C[C@H]2CO[C@H]2CO1:

1: differs in other angles, 0.0
2: differs in other angles, 3.5
3: differs in other angles, 6.8